## Tautomeric equilibria (computed, isolated molecules, 298.15 K, ±0.02 eV)

tautomer A	tautomer B	ΔH (A to B) (eV)	ΔG (A to B) (eV)	B at equilibrium (%)
Sc1ccc(-c2ccccc2)cc1	S=C1C=CC(c2ccccc2)=CC1	1.094	1.110	<1